**Computed enthalpies of isomers (gas phase, 298.15 K, ±1.3 kJ/mol)**

C17H23BrN2O2S:

isomer: relative enthalpy (kJ/mol)
COC(=O)[C@H]1C[C@@H](CN)[C@H]2CC[C@H](Sc3ccccn3)[C@@]2(Br)C1: 0
COC(=O)[C@H]1C[C@H](CN)[C@H]2CC[C@@H](Sc3ccccn3)[C@@]2(Br)C1: 3
COC(=O)[C@H]1C[C@H](CN)[C@@H]2CC[C@@H](Sc3ccccn3)[C@]2(Br)C1: 7
COC(=O)[C@H]1C[C@@H](CN)[C@H]2CC[C@H](Sc3ccccn3)[C@]2(Br)C1: 19

C20H29NO3:

C#C[C@]1(CC[C@H](C)c2ccc([N+](=O)[O-])o2)CCC[C@H](C(C)C)CC1: 0
C#C[C@]1(CC[C@H](C)c2ccc([N+](=O)[O-])o2)CCC[C@@H](C(C)C)CC1: 2
C#C[C@]1(CC[C@@H](C)c2ccc([N+](=O)[O-])o2)CCC[C@@H](C(C)C)CC1: 4
C#C[C@]1(CC[C@@H](C)c2ccc([N+](=O)[O-])o2)CCC[C@H](C(C)C)CC1: 8

C7H7NO3:

O=[N+]([O-])[C@H]1C[C@@H]1c1ccco1: 0
O=[N+]([O-])[C@H]1C[C@H]1c1ccco1: 12

C11H10N8O4:

C/C(=C/ONc1c(OC#N)nnc2cnnnc12)[C@H](O)/C=N/O: 0
C/C(=C\ONc1c(OC#N)nnc2cnnnc12)[C@H](O)/C=N\O: 1
C/C(=C\ONc1c(OC#N)nnc2cnnnc12)[C@H](O)/C=N/O: 7
C/C(=C/ONc1c(OC#N)nnc2cnnnc12)[C@H](O)/C=N\O: 12

C14H16O3:

C=C[C@H](OC/C=C\OC(C)=O)c1ccccc1: 0
C=C[C@H](OC/C=C/OC(C)=O)c1ccccc1: 6

C13H21N4O2P:

CP(C)[C@H]1CC[C@H]2CC[C@@H](NC(=O)c3nnno3)[C@H]2C1: 0
CP(C)[C@H]1CC[C@H]2CC[C@@H](NC(=O)c3nnno3)[C@@H]2C1: 1
CP(C)[C@H]1CC[C@H]2CC[C@H](NC(=O)c3nnno3)[C@H]2C1: 1
CP(C)[C@H]1CC[C@H]2CC[C@H](NC(=O)c3nnno3)[C@@H]2C1: 3